# Reaction thermochemistry (computed, isolated molecules, 298.15 K, from a machine-learned potential, ±3 kJ/mol)

| reaction | ΔH (kJ/mol) |
| --- | --- |
| C#CCN(C)C(=O)CC=O + water, O ⇌ C#CCN(C)C(=O)CC(O)O | -46.3 |
| C#CCN(C)C(=O)CC=O + hydrogen, [H][H] ⇌ C=CCN(C)C(=O)CC=O | -179.8 |
| C#CCN(C)C(=O)CC=O + methane, C ⇌ C#CCN(C)C(=O)CC + formaldehyde, C=O | 38.6 |
| C#CCN(C)C(=O)CC=O + hydrogen peroxide, OO ⇌ C#CCN(C)C(=O)CC(=O)O + water, O | -374.7 |
| C#CCN(C)C(=O)CC=O + chlorine, ClCl ⇌ C#CCN(CCl)C(=O)CC=O + hydrogen chloride, Cl | -125.6 |
| C#CCN(C)C(=O)CC=O + hydrogen cyanide, C#N ⇌ C#CCN(C)C(=O)CC(O)C#N | -70.4 |
| C#CCN(C)C(=O)CC=O + hydrogen, [H][H] ⇌ C#CCN(C)C(=O)CCO | -88.1 |
| C#CCN(C)C(=O)CC=O + methane, C ⇌ acetylene, C#C + CCN(C)C(=O)CC=O | 18.5 |
| COC(=N)CCF + methane, C ⇌ CCF + COC(C)=N | 4.1 |
| COC(=N)CCF + chlorine, ClCl ⇌ COC(=N)CC(F)Cl + hydrogen chloride, Cl | -129.4 |
| COC(=N)CCF + chlorine, ClCl ⇌ COC(=N)C(Cl)CF + hydrogen chloride, Cl | -113.1 |
| COC(=N)CCF + methane, C ⇌ CCC(=N)OC + fluoromethane, CF | 22.8 |
| COC(=N)CCF + hydrogen, [H][H] ⇌ COC(N)CCF | -59.7 |
| O=CCOCS + hydrogen peroxide, OO ⇌ O=C(O)COCS + water, O | -370.5 |
| O=CCOCS + methane, C ⇌ acetaldehyde, CC=O + COCS | 9.2 |
| O=CCOCS + hydrogen cyanide, C#N ⇌ N#CC(O)COCS | -64.0 |
| O=CCOCS + methane, C ⇌ formaldehyde, C=O + CCOCS | 30.9 |
| O=CCOCS + chlorine, ClCl ⇌ O=CCOC(S)Cl + hydrogen chloride, Cl | -119.0 |
| O=CCOCS + hydroxylamine, NO ⇌ ON=CCOCS + water, O | -55.1 |
| O=CCOCS + methylamine, CN ⇌ CN=CCOCS + water, O | -22.0 |
| O=CCOCS + hydrogen, [H][H] ⇌ OCCOCS | -86.2 |
| C=Cc1ccc2c(Br)c[nH]c2c1 + 1,3-butadiene, C=CC=C ⇌ Brc1c[nH]c2cc(C3CC=CCC3)ccc12 | -155.6 |
| C=Cc1ccc2c(Br)c[nH]c2c1 + hydrogen, [H][H] ⇌ CCc1ccc2c(Br)c[nH]c2c1 | -116.6 |
| C=Cc1ccc2c(Br)c[nH]c2c1 + chlorine, ClCl ⇌ C=Cc1ccc2c(Br)c[nH]c2c1Cl + hydrogen chloride, Cl | -123.5 |
| C=Cc1ccc2c(Br)c[nH]c2c1 + hydrogen chloride, Cl ⇌ C=Cc1ccc2c(Cl)c[nH]c2c1 + hydrogen bromide, Br | 7.0 |
| C=Cc1ccc2c(Br)c[nH]c2c1 + bromine, BrBr ⇌ BrCC(Br)c1ccc2c(Br)c[nH]c2c1 | -111.6 |
| C=Cc1ccc2c(Br)c[nH]c2c1 + nitric acid, O[N+](=O)[O-] ⇌ C=Cc1ccc2c(Br)c[nH]c2c1[N+](=O)[O-] + water, O | -121.5 |
| C=Cc1ccc2c(Br)c[nH]c2c1 + water, O ⇌ CC(O)c1ccc2c(Br)c[nH]c2c1 | -41.3 |
| C=Cc1ccc2c(Br)c[nH]c2c1 + hydrogen bromide, Br ⇌ BrCCc1ccc2c(Br)c[nH]c2c1 | -62.5 |